**Reaction enthalpies from bond strengths, computed (gas phase, 298.15 K, bond dissociation enthalpies in kcal/mol, machine-learned potential, ±0.5 kcal/mol)**

C=CC(=C)CC(C)=O + chloromethane (CCl) -> acetone (CC(C)=O) + C=CC(=C)CCl: ΔH -0.4 kcal/mol
  broken: C-C in C=CC(=C)CC(C)=O 72.2, C-Cl in chloromethane (CCl) 83.6
  formed: C-C in acetone (CC(C)=O) 84.2, C-Cl in C=CC(=C)CCl 72.0

C=CC(=C)CF + chlorine (ClCl) -> vinyl chloride (C=CCl) + C=C(Cl)CF: ΔH -17.2 kcal/mol
  broken: C-C in C=CC(=C)CF 114.3, Cl-Cl in chlorine (ClCl) 57.8
  formed: C-Cl in vinyl chloride (C=CCl) 94.6, C-Cl in C=C(Cl)CF 94.7

C=CC(=C)N + water (O) -> C=CC(N)=CO + hydrogen ([H][H]): ΔH 16.2 kcal/mol
  broken: C-H in C=CC(=C)N 114.0, O-H in water (O) 118.6
  formed: C-O in C=CC(N)=CO 112.3, H-H in hydrogen ([H][H]) 104.1

C=CC(=C)NC(C)=O + chlorine (ClCl) -> vinyl chloride (C=CCl) + C=C(Cl)NC(C)=O: ΔH -16.3 kcal/mol
  broken: C-C in C=CC(=C)NC(C)=O 111.7, Cl-Cl in chlorine (ClCl) 57.8
  formed: C-Cl in vinyl chloride (C=CCl) 94.6, C-Cl in C=C(Cl)NC(C)=O 91.2

C=CC(=C)c1ccc(C)cc1 + chloromethane (CCl) -> propene (C=CC) + C=C(Cl)c1ccc(C)cc1: ΔH 0.9 kcal/mol
  broken: C-C in C=CC(=C)c1ccc(C)cc1 105.9, C-Cl in chloromethane (CCl) 83.6
  formed: C-C in propene (C=CC) 101.1, C-Cl in C=C(Cl)c1ccc(C)cc1 87.5